## Conformers (computed, gas phase, atoms numbered as in the SMILES, hydrogens last, from a machine-learned potential, ±0.1 kcal/mol)

### C1CC[C@]23NCC[C@@H]2OCCC[C@H]3C1

conformer: shape, energy above the lowest (kcal/mol)
1: N5 on C4 axial; C8 on C4 equatorial; C12 on C13 equatorial, 0.00
2: N5 on C4 axial; C8 on C4 equatorial; C12 on C13 equatorial, 1.25
3: differs in other angles, 2.68

### C1CC[C@]23NCC[C@@H]2OCCC[C@@H]3C1

1: N5 on C4 axial; C8 on C4 equatorial; C12 on C13 axial, 0.00
2: differs in other angles, 6.71

### C/N=C(/N)Cc1ccc(OC)cc1

1: N2-C3-N4-H17 14°; N2-C3-C5-C6 -159°; C3-C5-C6-C7 -98°; C8-C9-O10-C11 1°, 0.00
2: N2-C3-N4-H17 14°; N2-C3-C5-C6 -160°; C3-C5-C6-C7 85°; C8-C9-O10-C11 1°, 0.06
3: N2-C3-N4-H17 14°; N2-C3-C5-C6 -131°; C3-C5-C6-C7 -113°; C8-C9-O10-C11 -1°, 0.11
4: N2-C3-N4-H17 -148°; N2-C3-C5-C6 122°; C3-C5-C6-C7 118°; C8-C9-O10-C11 -180°, 0.27
5: N2-C3-N4-H17 -15°; N2-C3-C5-C6 -75°; C3-C5-C6-C7 -41°; C8-C9-O10-C11 0°, 0.62

### CN(C)c1cccc(Cc2ccccc2)n1

1: C1-N2-C4-C5 164°; C7-C8-C9-C10 -93°; C8-C9-C10-C11 -65°, 0.00
2: C1-N2-C4-C5 163°; C7-C8-C9-C10 -107°; C8-C9-C10-C11 -83°, 0.01
3: C1-N2-C4-C5 -165°; C7-C8-C9-C10 10°; C8-C9-C10-C11 -100°, 0.14
4: C1-N2-C4-C5 -162°; C7-C8-C9-C10 -86°; C8-C9-C10-C11 121°, 0.14
5: C1-N2-C4-C5 165°; C7-C8-C9-C10 63°; C8-C9-C10-C11 -120°, 0.43

### CC(C)(CC(F)(F)c1nc(N)no1)S(N)(=O)=O

1: C1-C2-C4-C5 -55°; C2-C4-C5-F6 164°; C4-C5-C8-N9 -37°; N9-C10-N11-H26 -36°; C1-C2-S14-N15 179°; hydrogen bond N15-H···N9 2.17 Å, 0.00
2: C1-C2-C4-C5 176°; C2-C4-C5-F6 -48°; C4-C5-C8-N9 35°; N9-C10-N11-H26 -28°; C1-C2-S14-N15 64°; hydrogen bond N15-H···N9 2.15 Å, 0.61
3: C1-C2-C4-C5 -62°; C2-C4-C5-F6 -176°; C4-C5-C8-N9 55°; N9-C10-N11-H26 163°; C1-C2-S14-N15 -61°, 1.10
4: C1-C2-C4-C5 -64°; C2-C4-C5-F6 -59°; C4-C5-C8-N9 58°; N9-C10-N11-H26 -26°; C1-C2-S14-N15 177°, 1.21
5: C1-C2-C4-C5 -66°; C2-C4-C5-F6 -62°; C4-C5-C8-N9 -22°; N9-C10-N11-H26 -28°; C1-C2-S14-N15 -60°, 1.72

### C=C[C@@H](CC#N)C[C@H](C=C)CF

1: C1-C2-C3-C4 119°; C2-C3-C4-C5 68°; C2-C3-C7-C8 -179°; C3-C7-C8-C9 -57°; C7-C8-C9-C10 125°, 0.00
2: C1-C2-C3-C4 -3°; C2-C3-C4-C5 -180°; C2-C3-C7-C8 -61°; C3-C7-C8-C9 -77°; C7-C8-C9-C10 135°, 0.57
3: C1-C2-C3-C4 117°; C2-C3-C4-C5 65°; C2-C3-C7-C8 -179°; C3-C7-C8-C9 -62°; C7-C8-C9-C10 -23°, 1.40
4: C1-C2-C3-C4 -5°; C2-C3-C4-C5 -179°; C2-C3-C7-C8 -61°; C3-C7-C8-C9 -78°; C7-C8-C9-C10 130°, 1.73
5: C1-C2-C3-C4 -118°; C2-C3-C4-C5 -59°; C2-C3-C7-C8 168°; C3-C7-C8-C9 -69°; C7-C8-C9-C10 -14°, 1.85